Enthalpies of homolysis (computed, gas phase, 298.15 K, some bonds left out, from a machine-learned potential, ±0.5 kcal/mol)

**C=CC(C#N)OC(=O)Cc1ccc([N+](=O)[O-])cc1**

bond  radicals formed                                                  enthalpy of homolysis (kcal/mol)
C-H   C=CC(C#N)OC(=O)Cc1c[c]c([N+](=O)[O-])cc1 + [H] (hydrogen atom)   115.7
C-H   C=CC(C#N)OC(=O)Cc1[c]cc([N+](=O)[O-])cc1 + [H] (hydrogen atom)   113.8
C-H   [CH]=CC(C#N)OC(=O)Cc1ccc([N+](=O)[O-])cc1 + [H] (hydrogen atom)  112.6
C-H   C=[C]C(C#N)OC(=O)Cc1ccc([N+](=O)[O-])cc1 + [H] (hydrogen atom)   111.4
C-O   C=CC([O])C#N + O=[C]Cc1ccc([N+](=O)[O-])cc1                      100.3
C-C   C=C[CH]OC(=O)Cc1ccc([N+](=O)[O-])cc1 + [C]#N                     98.7
C-C   [CH2]C(=O)OC(C#N)C=C + O=[N+]([O-])c1cc[c]cc1                    98.7
C-C   [CH]=C (vinyl radical) + N#C[CH]OC(=O)Cc1ccc([N+](=O)[O-])cc1    91.7
C-H   C=CC(C#N)OC(=O)[CH]c1ccc([N+](=O)[O-])cc1 + [H] (hydrogen atom)  85.2
C-H   C=C[C](C#N)OC(=O)Cc1ccc([N+](=O)[O-])cc1 + [H] (hydrogen atom)   80.9
C-C   C=CC(C#N)O[C]=O + [CH2]c1ccc([N+](=O)[O-])cc1                    80.8
C-N   C=CC(C#N)OC(=O)Cc1cc[c]cc1 + O=[N+][O-]                          73.1
C-O   C=C[CH]C#N + [O]C(=O)Cc1ccc([N+](=O)[O-])cc1                     65.7

**C1CC(C2CC2)C(C2CC2)C1**

bond  radicals formed                                 enthalpy of homolysis (kcal/mol)
C-H   [CH]1CC1C1CCCC1C1CC1 + [H] (hydrogen atom)      108.7
C-H   C1CC([C]2CC2)C(C2CC2)C1 + [H] (hydrogen atom)   106.3
C-H   [CH]1CC(C2CC2)C(C2CC2)C1 + [H] (hydrogen atom)  96.9
C-H   [CH]1CCC(C2CC2)C1C1CC1 + [H] (hydrogen atom)    96.2
C-C   [CH]1CCCC1C1CC1 + [CH]1CC1                      95.6
C-H   C1C[C](C2CC2)C(C2CC2)C1 + [H] (hydrogen atom)   93.2

**CSC1CNC1=O**

bond  radicals formed                       enthalpy of homolysis (kcal/mol)
C-H   CSC1[CH]NC1=O + [H] (hydrogen atom)   97.9
C-H   [CH2]SC1CNC1=O + [H] (hydrogen atom)  94.6
C-H   CS[C]1CNC1=O + [H] (hydrogen atom)    89.6
C-S   [CH3] (methyl radical) + O=C1NCC1[S]  74.5
C-S   C[S] + O=C1[CH]CN1                    73.7